## Bonds broken and formed, calculated (isolated molecules, 298.15 K, bond dissociation enthalpies in kJ/mol, from a machine-learned potential, ±3 kJ/mol)

CC(=O)CC=NCc1ccc(C(F)(F)F)cc1 + ammonia, N → Nc1ccc(C(F)(F)F)cc1 + CN=CCC(C)=O; broken C-C in CC(=O)CC=NCc1ccc(C(F)(F)F)cc1 381, N-H in ammonia, N 449; formed C-N in Nc1ccc(C(F)(F)F)cc1 442, C-H in CN=CCC(C)=O 371; ΔH 830 - 813 = 17 kJ/mol

NCC(CCF)c1ccc(C(F)(F)F)cc1 + hydrogen peroxide, OO → NCC(CO)c1ccc(C(F)(F)F)cc1 + OCF; broken C-C in NCC(CCF)c1ccc(C(F)(F)F)cc1 385, O-O in hydrogen peroxide, OO 210; formed C-O in NCC(CO)c1ccc(C(F)(F)F)cc1 397, C-O in OCF 432; ΔH 595 - 829 = -234 kJ/mol